# Enthalpies of homolysis (computed, gas phase, 298.15 K, ±1.8 kJ/mol)

## N#Cc1cocc1C=O

{"bond": "C-C", "radicals_formed": "[C]#N + O=Cc1[c]coc1", "enthalpy_of_homolysis_kj_per_mol": 582.5}
{"bond": "C-C", "radicals_formed": "N#Cc1[c]coc1 + [CH]=O", "enthalpy_of_homolysis_kj_per_mol": 439.0}
{"bond": "C-H", "radicals_formed": "N#Cc1[c]occ1C=O + [H]", "enthalpy_of_homolysis_kj_per_mol": 509.5}
{"bond": "C-H", "radicals_formed": "N#Cc1co[c]c1C=O + [H]", "enthalpy_of_homolysis_kj_per_mol": 508.2}
{"bond": "C-H", "radicals_formed": "N#Cc1cocc1[C]=O + [H]", "enthalpy_of_homolysis_kj_per_mol": 380.7}

## O=C(O)CBCBr

{"bond": "C-O", "radicals_formed": "O=[C]CBCBr + [OH]", "enthalpy_of_homolysis_kj_per_mol": 455.8}
{"bond": "C-C", "radicals_formed": "O=[C]O + [CH2]BCBr", "enthalpy_of_homolysis_kj_per_mol": 363.1}
{"bond": "C-B", "radicals_formed": "[CH2]C(=O)O + [BH]CBr", "enthalpy_of_homolysis_kj_per_mol": 425.0}
{"bond": "C-B", "radicals_formed": "[BH]CC(=O)O + [CH2]Br", "enthalpy_of_homolysis_kj_per_mol": 440.5}
{"bond": "C-Br", "radicals_formed": "[CH2]BCC(=O)O + [Br]", "enthalpy_of_homolysis_kj_per_mol": 266.6}
{"bond": "O-H", "radicals_formed": "[O]C(=O)CBCBr + [H]", "enthalpy_of_homolysis_kj_per_mol": 458.4}
{"bond": "C-H", "radicals_formed": "O=C(O)[CH]BCBr + [H]", "enthalpy_of_homolysis_kj_per_mol": 386.0}
{"bond": "B-H", "radicals_formed": "O=C(O)C[B]CBr + [H]", "enthalpy_of_homolysis_kj_per_mol": 441.7}
{"bond": "C-H", "radicals_formed": "O=C(O)CB[CH]Br + [H]", "enthalpy_of_homolysis_kj_per_mol": 380.3}

## CCSCCN

{"bond": "C-C", "radicals_formed": "[CH3] + [CH2]SCCN", "enthalpy_of_homolysis_kj_per_mol": 343.7}
{"bond": "C-S", "radicals_formed": "[CH2]C + NCC[S]", "enthalpy_of_homolysis_kj_per_mol": 304.3}
{"bond": "C-S", "radicals_formed": "CC[S] + [CH2]CN", "enthalpy_of_homolysis_kj_per_mol": 310.9}
{"bond": "C-C", "radicals_formed": "[CH2]SCC + [CH2]N", "enthalpy_of_homolysis_kj_per_mol": 314.3}
{"bond": "C-N", "radicals_formed": "[CH2]CSCC + [NH2]", "enthalpy_of_homolysis_kj_per_mol": 357.1}
{"bond": "C-H", "radicals_formed": "[CH2]CSCCN + [H]", "enthalpy_of_homolysis_kj_per_mol": 423.9}
{"bond": "C-H", "radicals_formed": "C[CH]SCCN + [H]", "enthalpy_of_homolysis_kj_per_mol": 387.3}
{"bond": "C-H", "radicals_formed": "CCS[CH]CN + [H]", "enthalpy_of_homolysis_kj_per_mol": 390.6}
{"bond": "C-H", "radicals_formed": "CCSC[CH]N + [H]", "enthalpy_of_homolysis_kj_per_mol": 375.7}
{"bond": "N-H", "radicals_formed": "CCSCC[NH] + [H]", "enthalpy_of_homolysis_kj_per_mol": 420.4}